Proton affinity by substituent, calculated (gas phase, 298.15 K, ±0.6 kcal/mol)

substituent,molecule,product,proton affinity (kcal/mol)
nitro,CC(=O)Nc1ccc2nc([N+](=O)[O-])[nH]c2c1,CC(=O)Nc1ccc2[nH+]c([N+](=O)[O-])[nH]c2c1,215.8
cyano,CC(=O)Nc1ccc2nc(C#N)[nH]c2c1,CC(=O)Nc1ccc2[nH+]c(C#N)[nH]c2c1,217.5
trifluoromethyl,CC(=O)Nc1ccc2nc(C(F)(F)F)[nH]c2c1,CC(=O)Nc1ccc2[nH+]c(C(F)(F)F)[nH]c2c1,220.6
fluoro,CC(=O)Nc1ccc2nc(F)[nH]c2c1,CC(=O)Nc1ccc2[nH+]c(F)[nH]c2c1,220.7
formyl,CC(=O)Nc1ccc2nc(C=O)[nH]c2c1,CC(=O)Nc1ccc2[nH+]c(C=O)[nH]c2c1,221.8
carbamoyl,CC(=O)Nc1ccc2nc(C(N)=O)[nH]c2c1,CC(=O)Nc1ccc2[nH+]c(C(N)=O)[nH]c2c1,222.0
methylsulfonyl,CC(=O)Nc1ccc2nc(S(C)(=O)=O)[nH]c2c1,CC(=O)Nc1ccc2[nH+]c(S(C)(=O)=O)[nH]c2c1,222.2
carboxy,CC(=O)Nc1ccc2nc(C(=O)O)[nH]c2c1,CC(=O)Nc1ccc2[nH+]c(C(=O)O)[nH]c2c1,224.4
chloro,CC(=O)Nc1ccc2nc(Cl)[nH]c2c1,CC(=O)Nc1ccc2[nH+]c(Cl)[nH]c2c1,224.9
hydroxy,CC(=O)Nc1ccc2nc(O)[nH]c2c1,CC(=O)Nc1ccc2[nH+]c(O)[nH]c2c1,225.0
acetyl,CC(=O)Nc1ccc2nc(C(C)=O)[nH]c2c1,CC(=O)Nc1ccc2[nH+]c(C(C)=O)[nH]c2c1,225.0
bromo,CC(=O)Nc1ccc2nc(Br)[nH]c2c1,CC(=O)Nc1ccc2[nH+]c(Br)[nH]c2c1,226.1
methoxy,COc1nc2ccc(NC(C)=O)cc2[nH]1,COc1[nH]c2cc(NC(C)=O)ccc2[nH+]1,229.2
methoxycarbonyl,COC(=O)c1nc2ccc(NC(C)=O)cc2[nH]1,COC(=O)c1[nH]c2cc(NC(C)=O)ccc2[nH+]1,230.0
H,CC(=O)Nc1ccc2nc[nH]c2c1,CC(=O)Nc1ccc2[nH+]c[nH]c2c1,230.3
ethynyl,C#Cc1nc2ccc(NC(C)=O)cc2[nH]1,C#Cc1[nH]c2cc(NC(C)=O)ccc2[nH+]1,230.5
acetamido,CC(=O)Nc1ccc2nc(NC(C)=O)[nH]c2c1,CC(=O)Nc1ccc2[nH+]c(NC(C)=O)[nH]c2c1,231.2
methylthio,CSc1nc2ccc(NC(C)=O)cc2[nH]1,CSc1[nH]c2cc(NC(C)=O)ccc2[nH+]1,231.6
acetoxy,CC(=O)Nc1ccc2nc(OC(C)=O)[nH]c2c1,CC(=O)Nc1ccc2[nH+]c(OC(C)=O)[nH]c2c1,231.7
vinyl,C=Cc1nc2ccc(NC(C)=O)cc2[nH]1,C=Cc1[nH]c2cc(NC(C)=O)ccc2[nH+]1,233.2
hydroxymethyl,CC(=O)Nc1ccc2nc(CO)[nH]c2c1,CC(=O)Nc1ccc2[nH+]c(CO)[nH]c2c1,233.8
methyl,CC(=O)Nc1ccc2nc(C)[nH]c2c1,CC(=O)Nc1ccc2[nH+]c(C)[nH]c2c1,234.3
cyclopropyl,CC(=O)Nc1ccc2nc(C3CC3)[nH]c2c1,CC(=O)Nc1ccc2[nH+]c(C3CC3)[nH]c2c1,235.4
ethyl,CCc1nc2ccc(NC(C)=O)cc2[nH]1,CCc1[nH]c2cc(NC(C)=O)ccc2[nH+]1,236.0
isopropyl,CC(=O)Nc1ccc2nc(C(C)C)[nH]c2c1,CC(=O)Nc1ccc2[nH+]c(C(C)C)[nH]c2c1,236.6
aminomethyl,CC(=O)Nc1ccc2nc(CN)[nH]c2c1,CC(=O)Nc1ccc2[nH+]c(CN)[nH]c2c1,236.7
tert-butyl,CC(=O)Nc1ccc2nc(C(C)(C)C)[nH]c2c1,CC(=O)Nc1ccc2[nH+]c(C(C)(C)C)[nH]c2c1,237.4
dimethylamino,CC(=O)Nc1ccc2nc(N(C)C)[nH]c2c1,CC(=O)Nc1ccc2[nH+]c(N(C)C)[nH]c2c1,239.5